**Calculated acidities (isolated molecules, 298.15 K, ±3 kJ/mol)**

CC(C)(C)CNC(=O)c1cccc(C(F)(F)F)c1:

ion formed	atom	deprotonation enthalpy (kJ/mol)
CC(C)(C)C[N-]C(=O)c1cccc(C(F)(F)F)c1	N	1442.2

CC(=O)Oc1cc(OC(C)=O)on1:

ion formed	atom	deprotonation enthalpy (kJ/mol)
[CH2-]C(=O)Oc1cc(OC(C)=O)no1	C	1452.0
[CH2-]C(=O)Oc1cc(OC(C)=O)on1	C	1476.5